Bond strengths of SCC1CC1 (calculated, isolated molecules, 298.15 K, ±1.7 kJ/mol)

bond  radicals formed                       bond dissociation enthalpy (kJ/mol)
C-S   [SH] (sulfanyl radical) + [CH2]C1CC1  302.6
S-H   [S]CC1CC1 + [H] (hydrogen atom)       365.4
C-C   [CH2]S + [CH]1CC1                     388.3
C-H   S[CH]C1CC1 + [H] (hydrogen atom)      390.2
C-H   SC[C]1CC1 + [H] (hydrogen atom)       441.5
C-H   SCC1[CH]C1 + [H] (hydrogen atom)      455.7